Bond dissociation enthalpies of Nc1cscc1C(F)(F)F (computed, isolated molecules, 298.15 K, ±2 kJ/mol)

{"bond": "C-F", "radicals_formed": "Nc1cscc1[C](F)F + [F]", "bond_dissociation_enthalpy_kj_per_mol": 504}
{"bond": "C-H", "radicals_formed": "Nc1cs[c]c1C(F)(F)F + [H]", "bond_dissociation_enthalpy_kj_per_mol": 499}
{"bond": "C-H", "radicals_formed": "Nc1[c]scc1C(F)(F)F + [H]", "bond_dissociation_enthalpy_kj_per_mol": 498}
{"bond": "C-C", "radicals_formed": "Nc1[c]csc1 + F[C](F)F", "bond_dissociation_enthalpy_kj_per_mol": 476}
{"bond": "C-N", "radicals_formed": "[NH2] + FC(F)(F)c1[c]csc1", "bond_dissociation_enthalpy_kj_per_mol": 444}
{"bond": "N-H", "radicals_formed": "[NH]c1cscc1C(F)(F)F + [H]", "bond_dissociation_enthalpy_kj_per_mol": 377}